Electron affinities of radicals, computed (isolated molecules, 298.15 K, ±0.6 kcal/mol)

radical: anion, electron affinity (kcal/mol)
[CH2]S(=O)(=O)c1cc(CC)nc(NC(C)=O)c1: [CH2-]S(=O)(=O)c1cc(CC)nc(NC(C)=O)c1, 61.9
CCc1cc(S(C)(=O)=O)cc([N]C(C)=O)n1: CCc1cc(S(C)(=O)=O)cc([N-]C(C)=O)n1, 78.0
[CH2]C(=O)Nc1cc(S(C)(=O)=O)cc(CC)n1: [CH2-]C(=O)Nc1cc(S(C)(=O)=O)cc(CC)n1, 55.3